**Computed effects of one substituent (isolated molecules, 298.15 K, ±0.02 eV)**

**Bond dissociation enthalpy**

substituent	molecule	product	bond dissociation enthalpy (eV)
vinyl	C=CCC(=O)NCC1CC1	[CH2]C=C + O=[C]NCC1CC1	3.140
ethynyl	C#CCC(=O)NCC1CC1	C#C[CH2] + O=[C]NCC1CC1	3.350
formyl	O=CCC(=O)NCC1CC1	[CH2]C=O + O=[C]NCC1CC1	3.510
dimethylamino	CN(C)CC(=O)NCC1CC1	[CH2]N(C)C + O=[C]NCC1CC1	3.538
methylthio	CSCC(=O)NCC1CC1	[CH2]SC + O=[C]NCC1CC1	3.545
acetyl	CC(=O)CC(=O)NCC1CC1	[CH2]C(C)=O + O=[C]NCC1CC1	3.592
chloro	O=C(CCl)NCC1CC1	O=[C]NCC1CC1 + [CH2]Cl	3.719
hydroxy	O=C(CO)NCC1CC1	O=[C]NCC1CC1 + [CH2]O	3.727
acetoxy	CC(=O)OCC(=O)NCC1CC1	[CH2]OC(C)=O + O=[C]NCC1CC1	3.743
ethyl	CCCC(=O)NCC1CC1	[CH2]CC + O=[C]NCC1CC1	3.815
H	CC(=O)NCC1CC1	[CH3] + O=[C]NCC1CC1	3.818
trifluoromethyl	O=C(CC(F)(F)F)NCC1CC1	O=[C]NCC1CC1 + [CH2]C(F)(F)F	3.822

substituent	molecule	product	bond dissociation enthalpy (eV)
formyl	CC(C)(C)c1cccc(C=O)c1	CC(C)(C)c1[c]ccc(C=O)c1 + [H]	4.833
allyl	C=CCc1cccc(C(C)(C)C)c1	C=CCc1cc[c]c(C(C)(C)C)c1 + [H]	4.835
ethyl	CCc1cccc(C(C)(C)C)c1	CCc1cc[c]c(C(C)(C)C)c1 + [H]	4.835
isopropyl	CC(C)c1cccc(C(C)(C)C)c1	CC(C)c1cc[c]c(C(C)(C)C)c1 + [H]	4.837
carbamoyl	CC(C)(C)c1cccc(C(N)=O)c1	CC(C)(C)c1[c]ccc(C(N)=O)c1 + [H]	4.838
phenyl	CC(C)(C)c1cccc(-c2ccccc2)c1	CC(C)(C)c1[c]ccc(-c2ccccc2)c1 + [H]	4.842
cyclopropyl	CC(C)(C)c1cccc(C2CC2)c1	CC(C)(C)c1[c]ccc(C2CC2)c1 + [H]	4.842
trifluoromethyl	CC(C)(C)c1cccc(C(F)(F)F)c1	CC(C)(C)c1[c]ccc(C(F)(F)F)c1 + [H]	4.843
nitro	CC(C)(C)c1cccc([N+](=O)[O-])c1	CC(C)(C)c1[c]ccc([N+](=O)[O-])c1 + [H]	4.855
chloro	CC(C)(C)c1cccc(Cl)c1	CC(C)(C)c1[c]ccc(Cl)c1 + [H]	4.860
hydroxy	CC(C)(C)c1cccc(O)c1	CC(C)(C)c1[c]ccc(O)c1 + [H]	4.872
dimethylamino	CN(C)c1cccc(C(C)(C)C)c1	CN(C)c1cc[c]c(C(C)(C)C)c1 + [H]	4.874

**Deprotonation enthalpy**

substituent	molecule	product	deprotonation enthalpy (eV)
hydroxy	O=C(O)C(O)C(=O)OCO	O=C(O)[C-](O)C(=O)OCO	14.221
formyl	O=CCOC(=O)C(O)C(=O)O	O=CCOC(=O)[C-](O)C(=O)O	14.258
nitro	O=C(O)C(O)C(=O)OC[N+](=O)[O-]	O=C(O)[C-](O)C(=O)OC[N+](=O)[O-]	14.354
methylthio	CSCOC(=O)C(O)C(=O)O	CSCOC(=O)[C-](O)C(=O)O	14.393
ethynyl	C#CCOC(=O)C(O)C(=O)O	C#CCOC(=O)[C-](O)C(=O)O	14.425
phenyl	O=C(O)C(O)C(=O)OCc1ccccc1	O=C(O)[C-](O)C(=O)OCc1ccccc1	14.472
amino	NCOC(=O)C(O)C(=O)O	NCOC(=O)[C-](O)C(=O)O	14.539
trifluoromethyl	O=C(O)C(O)C(=O)OCC(F)(F)F	O=C(O)[C-](O)C(=O)OCC(F)(F)F	14.545
hydroxymethyl	O=C(O)C(O)C(=O)OCCO	O=C(O)[C-](O)C(=O)OCCO	14.558
methoxy	COCOC(=O)C(O)C(=O)O	COCOC(=O)[C-](O)C(=O)O	14.813
isopropyl	CC(C)COC(=O)C(O)C(=O)O	CC(C)COC(=O)[C-](O)C(=O)O	14.907
methyl	CCOC(=O)C(O)C(=O)O	CCOC(=O)[C-](O)C(=O)O	14.935